**Geometry, calculated (gas phase, Å, at the energy minimum)**

19
C6H10O3
H 0.9752 0.5073 -2.3033
C -2.1794 1.3774 2.6860
O -0.4704 1.2338 -0.4668
H -2.5164 2.1270 3.3577
H 1.5001 -1.1561 -2.6465
C -0.1287 0.0305 0.1827
H -0.6390 -1.1788 -1.5100
C -1.7954 0.5068 1.9464
H 0.5911 -1.8791 -0.4510
H -1.0093 -1.3952 1.5254
H 3.1290 0.2819 -1.6459
H -0.7307 1.8533 0.2237
O 0.9145 0.2252 1.0948
C -1.3170 -0.4937 0.9968
H 1.7257 0.3035 0.5759
C 1.3131 -0.4269 -1.8559
H -2.1234 -0.7523 0.3110
C 0.2493 -0.9551 -0.9183
O 2.5117 -0.2095 -1.1027
SMILES: C#CCC(O)(O)CCO

31
C12H15N3O
C 1.8899 -1.0536 -2.2808
H -0.5354 0.7507 -1.7768
H -3.7363 -1.0842 4.6631
H 2.0402 1.7270 -3.0790
H 1.2051 -2.4320 -0.9139
C -3.0088 -0.8144 3.9126
H -0.4093 -0.7351 0.1518
H 2.6976 -1.7380 -2.5064
C -1.2843 0.6236 3.0587
H 0.4955 1.6563 -3.9083
C -2.8481 -1.5925 2.7763
C 0.3831 1.3413 -1.7762
C -2.2049 0.3119 4.0458
N 0.9137 -1.5361 -1.2858
C 0.5752 0.9621 0.6946
H 0.3966 -0.7447 -3.7606
N -0.3386 -0.0366 0.8825
H 0.1056 2.3792 -1.5927
N -1.9708 -1.3177 1.8101
H -0.6414 1.4845 3.1177
C 1.3027 0.8770 -0.6393
C -1.2107 -0.2303 1.9537
H 2.0230 -0.3533 -4.2929
H 2.1291 1.5844 -0.5562
C 1.8829 -0.4927 -0.9065
C 1.3323 -0.2751 -3.4530
H 2.6869 -0.7901 -0.2443
C 1.0866 1.1938 -3.1180
O 0.7830 1.8665 1.4838
H -2.2922 0.9492 4.9145
H -3.4481 -2.4807 2.6256
SMILES: O=C(Nc1ccccn1)[C@@H]1CCC[C@@H]2N[C@@H]21

31
C12H15N3O
H 3.1964 -4.4581 -0.0754
H 0.0826 3.5876 1.5237
C -0.6041 3.9102 -0.5449
H 0.0181 1.1396 1.5023
H -1.7895 2.4055 2.1649
C -1.2202 3.0854 -1.6692
H -1.1822 4.8192 -0.3692
C 2.2481 -4.1354 0.3299
C -0.7022 0.8745 -0.5827
C -0.4905 1.7558 -1.8085
O 1.3212 -0.2976 -1.1820
C 1.5609 -4.9308 1.2393
H 2.2104 -2.2696 -0.7649
H 0.4041 4.2165 -0.8356
C 0.3470 -4.4645 1.7199
H -1.7227 0.4811 -0.5927
C 0.4867 -2.5480 0.4886
N -0.1900 -3.2975 1.3594
N -1.7210 2.4149 1.1546
H -0.2285 -5.0469 2.4272
H -1.1564 3.6431 -2.6035
C 1.7152 -2.9184 -0.0638
H -2.2779 2.9143 -1.4629
C -0.5046 3.1288 0.7374
C 0.2613 -0.3035 -0.5872
H -1.0616 -1.2668 0.6452
N -0.1713 -1.3536 0.1822
H -0.8207 1.2191 -2.6983
C -0.5393 1.6469 0.7235
H 1.9505 -5.8826 1.5668
H 0.5803 1.9310 -1.9242
SMILES: O=C(Nc1ccccn1)[C@@H]1CCC[C@H]2N[C@H]21

30
C15H13NO
H 3.1820 -1.8605 -1.7154
H -1.4071 0.1635 2.9496
C -0.9685 -1.9031 0.3000
C 2.6780 0.2717 -2.2990
C 1.7429 2.3743 -0.2835
O 0.6946 2.6470 0.6298
H -2.8759 -1.6760 3.6430
H -0.4327 -1.9670 -0.6378
H -1.8853 -3.8318 0.0790
H 2.2914 1.4833 0.0352
H 0.7083 0.0665 -0.2032
H 2.4193 3.2263 -0.2081
C 1.2898 2.2198 -1.7102
C -0.8318 -0.7506 1.0832
C -1.5244 -0.6924 2.3002
H -0.6593 2.9558 -1.4399
C 2.9388 -0.8618 -1.9823
C -0.0554 1.5941 1.0275
C -2.3462 -1.7306 2.7031
C -2.4830 -2.8666 1.9006
H -0.2114 2.4402 -3.1625
H 3.2425 2.2603 -2.6035
C -1.7838 -2.9511 0.6961
H -0.7780 1.9104 1.7667
C 0.0742 2.5606 -2.1272
H 1.9664 1.6937 -3.6681
C -3.3293 -3.9442 2.3192
N -4.0150 -4.8147 2.6575
C 0.0254 0.3287 0.5935
C 2.3334 1.6541 -2.6435
SMILES: C#CCC(=C)CO/C=C/c1ccc(C#N)cc1

9
C3H3N3
C 0.4087 1.1161 -0.5012
C 0.7550 -0.6561 0.8141
N 1.2367 0.4874 0.3309
C -1.1638 -0.4598 -0.3130
H 0.7513 2.0521 -0.9209
H -2.1387 -0.8466 -0.5772
N -0.4338 -1.1855 0.5317
H 1.3875 -1.2056 1.4982
N -0.8029 0.6981 -0.8627
SMILES: c1ncncn1